Conformers (calculated, isolated molecules, atoms numbered as in the SMILES, hydrogens last, ±0.004 eV)

**CS[C@]1(NO)C[C@@H](C(=O)[C@@H](CS)Nc2ccncn2)NCN1**

conformer: shape | energy above the lowest (eV)
- 1: C1-S2-C3-N4 69°; S2-C3-N4-O5 168°; C3-N4-O5-H27 124°; C6-C7-C8-O9 105°; C7-C8-C10-C11 -162°; S2 on C3 axial; N4 on C3 equatorial; C8 on C7 equatorial | 0.000
- 2: C1-S2-C3-N4 92°; S2-C3-N4-O5 -68°; C3-N4-O5-H27 115°; C6-C7-C8-O9 -36°; C7-C8-C10-C11 99°; S2 on C3 axial; N4 on C3 equatorial; C8 on C7 equatorial | 0.007
- 3: C1-S2-C3-N4 -69°; S2-C3-N4-O5 -55°; C3-N4-O5-H27 47°; C6-C7-C8-O9 -29°; C7-C8-C10-C11 97°; S2 on C3 axial; N4 on C3 equatorial; C8 on C7 equatorial | 0.029
- 4: C1-S2-C3-N4 73°; S2-C3-N4-O5 168°; C3-N4-O5-H27 124°; C6-C7-C8-O9 -22°; C7-C8-C10-C11 62°; S2 on C3 axial; N4 on C3 equatorial; C8 on C7 equatorial | 0.059
- 5: C1-S2-C3-N4 -68°; S2-C3-N4-O5 -56°; C3-N4-O5-H27 47°; C6-C7-C8-O9 -70°; C7-C8-C10-C11 179°; S2 on C3 axial; N4 on C3 equatorial; C8 on C7 equatorial | 0.178

**CS[C@]1(NO)C[C@]2(N(C)N)N[C@]2(S(C)(=O)=O)N1C**

- 1: C1-S2-C3-N4 -51°; S2-C3-N4-O5 -53°; C3-N4-O5-H23 40°; C6-C7-N8-C9 75°; C7-N8-N10-H29 -94°; hydrogen bond N10-H···O15 2.15 Å | 0.000
- 2: C1-S2-C3-N4 65°; S2-C3-N4-O5 175°; C3-N4-O5-H23 131°; C6-C7-N8-C9 -69°; C7-N8-N10-H29 68°; hydrogen bond N10-H···O15 2.14 Å | 0.062
- 3: C1-S2-C3-N4 -54°; S2-C3-N4-O5 -52°; C3-N4-O5-H23 41°; C6-C7-N8-C9 75°; C7-N8-N10-H29 -94°; hydrogen bond N10-H···O16 2.16 Å | 0.092
- 4: C1-S2-C3-N4 92°; S2-C3-N4-O5 -70°; C3-N4-O5-H23 120°; C6-C7-N8-C9 48°; C7-N8-N10-H29 -67° | 0.151
- 5: C1-S2-C3-N4 -50°; S2-C3-N4-O5 -164°; C3-N4-O5-H23 -89°; C6-C7-N8-C9 -61°; C7-N8-N10-H29 82°; hydrogen bond O5-H···O15 2.12 Å; hydrogen bond N10-H···O5 2.27 Å | 0.164

**CS[C@]1(NS(=O)(=O)[C@H]2CCSc3ccccc32)CC[C@H](C(F)F)C1**

- 1: C1-S2-C3-N4 -91°; S2-C3-N4-S5 61°; C3-N4-S5-O6 32°; N4-S5-C8-C9 170°; C19-C20-C21-F22 -58° | 0.000
- 2: C1-S2-C3-N4 60°; S2-C3-N4-S5 161°; C3-N4-S5-O6 36°; N4-S5-C8-C9 -82°; C19-C20-C21-F22 -57° | 0.003
- 3: C1-S2-C3-N4 59°; S2-C3-N4-S5 -99°; C3-N4-S5-O6 138°; N4-S5-C8-C9 -66°; C19-C20-C21-F22 -58° | 0.041
- 4: C1-S2-C3-N4 68°; S2-C3-N4-S5 92°; C3-N4-S5-O6 40°; N4-S5-C8-C9 161°; C19-C20-C21-F22 63° | 0.049
- 5: C1-S2-C3-N4 100°; S2-C3-N4-S5 -88°; C3-N4-S5-O6 -89°; N4-S5-C8-C9 -82°; C19-C20-C21-F22 -59° | 0.094

**CS[C@]1(NS(=O)(=O)[C@H]2CCSc3ccccc32)CC[C@@H](C(F)F)C1**

- 1: C1-S2-C3-N4 68°; S2-C3-N4-S5 162°; C3-N4-S5-O6 -93°; N4-S5-C8-C9 -84°; C19-C20-C21-F22 -63° | 0.000
- 2: C1-S2-C3-N4 -73°; S2-C3-N4-S5 79°; C3-N4-S5-O6 37°; N4-S5-C8-C9 -82°; C19-C20-C21-F22 -62° | 0.024
- 3: C1-S2-C3-N4 81°; S2-C3-N4-S5 78°; C3-N4-S5-O6 162°; N4-S5-C8-C9 166°; C19-C20-C21-F22 -65° | 0.073
- 4: C1-S2-C3-N4 58°; S2-C3-N4-S5 107°; C3-N4-S5-O6 41°; N4-S5-C8-C9 160°; C19-C20-C21-F22 -63° | 0.081
- 5: C1-S2-C3-N4 -66°; S2-C3-N4-S5 -67°; C3-N4-S5-O6 -14°; N4-S5-C8-C9 61°; C19-C20-C21-F22 -61° | 0.089

**CS[C@]1(NS(=O)(=O)[C@@H]2CCSc3ccccc32)CC[C@H](C(F)F)C1**

- 1: C1-S2-C3-N4 61°; S2-C3-N4-S5 -95°; C3-N4-S5-O6 133°; N4-S5-C8-C9 -174°; C19-C20-C21-F22 -63° | 0.000
- 2: C1-S2-C3-N4 78°; S2-C3-N4-S5 175°; C3-N4-S5-O6 -2°; N4-S5-C8-C9 -175°; C19-C20-C21-F22 60° | 0.052
- 3: C1-S2-C3-N4 -66°; S2-C3-N4-S5 -171°; C3-N4-S5-O6 -28°; N4-S5-C8-C9 74°; C19-C20-C21-F22 -178° | 0.081
- 4: C1-S2-C3-N4 58°; S2-C3-N4-S5 -173°; C3-N4-S5-O6 88°; N4-S5-C8-C9 81°; C19-C20-C21-F22 -60° | 0.112
- 5: C1-S2-C3-N4 65°; S2-C3-N4-S5 168°; C3-N4-S5-O6 -18°; N4-S5-C8-C9 -167°; C19-C20-C21-F22 -59° | 0.144

**CS[C@]1(Nc2cc(C(F)F)nnn2)CCCNC1**

- 1: C1-S2-C3-N4 105°; S2-C3-N4-C5 -68°; C3-N4-C5-C6 -173°; C6-C7-C8-F9 33°; S2 on C3 equatorial; N4 on C3 axial | 0.000
- 2: C1-S2-C3-N4 -48°; S2-C3-N4-C5 -60°; C3-N4-C5-C6 4°; C6-C7-C8-F9 43°; S2 on C3 equatorial; N4 on C3 axial | 0.032
- 3: C1-S2-C3-N4 -52°; S2-C3-N4-C5 -64°; C3-N4-C5-C6 10°; C6-C7-C8-F9 -37°; S2 on C3 equatorial; N4 on C3 axial | 0.035